Electron affinities of radicals (calculated, isolated molecules, 298.15 K, from a machine-learned potential, ±0.02 eV):

| radical | anion | electron affinity (eV) |
| --- | --- | --- |
| Cc1cc(C([NH])=O)no1 | Cc1cc(C([NH-])=O)no1 | 3.189 |